# Computed bonds broken and formed (isolated molecules, 298.15 K, bond dissociation enthalpies in kJ/mol, from a machine-learned potential, ±2 kJ/mol)

Cc1ccc(C(O)Cl)cc1 + CCl (chloromethane) -> COC(Cl)c1ccc(C)cc1 + Cl (hydrogen chloride); broken O-H in Cc1ccc(C(O)Cl)cc1 444.5, C-Cl in CCl (chloromethane) 349.7; formed O-C in COC(Cl)c1ccc(C)cc1 357.2, H-Cl in Cl (hydrogen chloride) 431.1; ΔH 794.2 - 788.3 = 5.9 kJ/mol